Conformers, calculated (isolated molecules, atoms numbered as in the SMILES, hydrogens last, ±0.1 kcal/mol)

O=C(O)c1ccncc1-c1ccccc1:

conformer  shape                                                     ΔE (kcal/mol)
1          O1-C2-O3-H16 -2°; O1-C2-C4-C5 -39°; C8-C9-C10-C11 125°    0.00
2          O1-C2-O3-H16 -176°; O1-C2-C4-C5 -28°; C8-C9-C10-C11 123°  2.21

O=C(O)c1ccncc1C(F)(F)F:

conformer  shape                                                    ΔE (kcal/mol)
1          O1-C2-O3-H14 0°; O1-C2-C4-C5 143°; C8-C9-C10-F11 15°     0.00
2          O1-C2-O3-H14 -180°; O1-C2-C4-C5 42°; C8-C9-C10-F11 108°  3.35
3          O1-C2-O3-H14 175°; O1-C2-C4-C5 119°; C8-C9-C10-F11 20°   5.03

17
O=C(O)c1ccncc1C(F)(F)F conformer 1, 0.00 kcal/mol
O -0.0124 -2.1657 1.4278
C -0.7845 -1.4945 0.8024
O -2.1138 -1.7082 0.7903
C -0.4049 -0.3624 -0.0968
C -1.1171 -0.1726 -1.2739
C -0.7101 0.8177 -2.1595
N 0.3244 1.6244 -1.9342
C 0.9879 1.4567 -0.7883
C 0.6782 0.4844 0.1577
C 1.5023 0.4219 1.4205
F 2.2114 1.5479 1.5758
F 0.7347 0.2981 2.5055
F 2.3732 -0.5835 1.4096
H -2.2681 -2.4723 1.3606
H -1.9686 -0.7956 -1.4983
H -1.2416 0.9694 -3.0893
H 1.8091 2.1344 -0.6098

17
O=C(O)c1ccncc1C(F)(F)F conformer 2, 3.35 kcal/mol
O -2.1500 -1.3393 -1.5326
C -1.0516 -0.8678 -1.4739
O -0.3209 -0.6782 -2.5815
C -0.4167 -0.5429 -0.1449
C -0.5847 -1.4920 0.8551
C -0.0254 -1.2680 2.1063
N 0.6532 -0.1653 2.4240
C 0.7883 0.7583 1.4734
C 0.2866 0.6211 0.1818
C 0.4990 1.7358 -0.8019
F 1.4185 1.3893 -1.7350
F -0.6186 2.0401 -1.4593
F 0.9465 2.8430 -0.2220
H 0.5409 -0.2994 -2.3805
H -1.1497 -2.3884 0.6486
H -0.1323 -2.0047 2.8908
H 1.3170 1.6585 1.7515

17
O=C(O)c1ccncc1C(F)(F)F conformer 3, 5.03 kcal/mol
O -0.1240 1.9498 1.8879
C -0.4713 0.8228 1.7054
O -1.3473 0.2128 2.5304
C 0.0701 -0.0395 0.5997
C 0.7331 -1.2166 0.9248
C 1.3065 -1.9709 -0.0929
N 1.2401 -1.6396 -1.3808
C 0.5853 -0.5182 -1.6888
C -0.0069 0.3165 -0.7471
C -0.7243 1.5593 -1.2051
F -1.0545 1.4717 -2.4980
F -1.8579 1.7434 -0.5201
F 0.0213 2.6514 -1.0617
H -1.5659 -0.6603 2.1901
H 0.8286 -1.5294 1.9553
H 1.8433 -2.8808 0.1400
H 0.5238 -0.2724 -2.7392

O=C(O)c1ccncc1CO:

conformer  shape                                                                                                          ΔE (kcal/mol)
1          O1-C2-O3-H12 -1°; O1-C2-C4-C5 163°; C8-C9-C10-O11 -107°; C9-C10-O11-H18 -75°; hydrogen bond O11-H···O1 2.01 Å  0.00
2          O1-C2-O3-H12 0°; O1-C2-C4-C5 180°; C8-C9-C10-O11 0°; C9-C10-O11-H18 -179°                                      2.24
3          O1-C2-O3-H12 1°; O1-C2-C4-C5 19°; C8-C9-C10-O11 100°; C9-C10-O11-H18 71°                                       2.46
4          O1-C2-O3-H12 -177°; O1-C2-C4-C5 31°; C8-C9-C10-O11 109°; C9-C10-O11-H18 180°; hydrogen bond O3-H···O11 1.75 Å  3.36
5          O1-C2-O3-H12 -5°; O1-C2-C4-C5 -37°; C8-C9-C10-O11 122°; C9-C10-O11-H18 -63°                                    3.58

18
O=C(O)c1ccncc1CO conformer 1, 0.00 kcal/mol
O -2.2642 -0.6846 0.6196
C -1.6686 0.3656 0.5538
O -2.2415 1.5266 0.9079
C -0.2700 0.5361 0.0801
C 0.1875 1.8026 -0.2755
C 1.4857 1.9405 -0.7455
N 2.3330 0.9177 -0.8654
C 1.8825 -0.2858 -0.5102
C 0.5997 -0.5558 -0.0332
C 0.2440 -1.9771 0.3280
O -0.6192 -2.5852 -0.6094
H -3.1455 1.3112 1.1707
H -0.4591 2.6620 -0.1929
H 1.8620 2.9120 -1.0363
H 2.5868 -1.1029 -0.6103
H -0.1841 -2.0115 1.3322
H 1.1591 -2.5669 0.3326
H -1.4883 -2.2047 -0.4462

18
O=C(O)c1ccncc1CO conformer 2, 2.24 kcal/mol
O -0.1553 2.4471 0.6312
C -0.8925 1.7175 0.0149
O -2.0616 2.1498 -0.4968
C -0.6374 0.2815 -0.2658
C -1.5699 -0.4625 -0.9851
C -1.3123 -1.8009 -1.2349
N -0.2068 -2.4207 -0.8200
C 0.6809 -1.7004 -0.1307
C 0.5310 -0.3473 0.1833
C 1.5995 0.3623 0.9707
O 2.6354 -0.5622 1.2636
H -2.1242 3.0828 -0.2582
H -2.4772 -0.0010 -1.3410
H -2.0201 -2.4012 -1.7906
H 1.5684 -2.2183 0.1971
H 1.1674 0.7702 1.8859
H 1.9796 1.2064 0.3928
H 3.2951 -0.1028 1.7836

18
O=C(O)c1ccncc1CO conformer 3, 2.46 kcal/mol
O 2.2648 -1.7722 -0.6701
C 1.5587 -1.0717 0.0047
O 1.8665 -0.7767 1.2890
C 0.2717 -0.4830 -0.4638
C -0.2975 -1.0951 -1.5777
C -1.5003 -0.6158 -2.0714
N -2.1460 0.4237 -1.5377
C -1.5811 1.0072 -0.4824
C -0.3800 0.6136 0.1131
C 0.1123 1.4012 1.3023
O -0.1704 0.7718 2.5379
H 2.7067 -1.2194 1.4674
H 0.2036 -1.9324 -2.0396
H -1.9655 -1.0807 -2.9299
H -2.1140 1.8550 -0.0689
H -0.4169 2.3517 1.3246
H 1.1779 1.6137 1.2053
H 0.4095 0.0091 2.5973

18
O=C(O)c1ccncc1CO conformer 4, 3.36 kcal/mol
O 0.1788 -3.0370 -0.1234
C 0.0867 -1.9712 0.4231
O 0.2324 -1.8566 1.7458
C -0.2230 -0.7216 -0.3607
C -1.0111 -0.8851 -1.4941
C -1.3265 0.2226 -2.2681
N -0.8954 1.4561 -1.9966
C -0.1265 1.5980 -0.9189
C 0.2438 0.5636 -0.0607
C 1.1272 0.8833 1.1068
O 0.3372 0.7747 2.3016
H 0.0830 -0.9416 2.0507
H -1.3604 -1.8718 -1.7594
H -1.9485 0.1171 -3.1469
H 0.2276 2.6025 -0.7173
H 1.5088 1.8988 1.0037
H 1.9716 0.1926 1.1564
H 0.8943 0.9756 3.0581

O=C(O)c1ccncc1Cc1ccccc1:

conformer  shape                                                                       ΔE (kcal/mol)
1          O1-C2-O3-H17 0°; O1-C2-C4-C5 157°; C8-C9-C10-C11 106°; C9-C10-C11-C12 125°  0.00
2          O1-C2-O3-H17 0°; O1-C2-C4-C5 157°; C8-C9-C10-C11 110°; C9-C10-C11-C12 -47°  0.03
3          O1-C2-O3-H17 -1°; O1-C2-C4-C5 165°; C8-C9-C10-C11 10°; C9-C10-C11-C12 82°   0.91
4          O1-C2-O3-H17 0°; O1-C2-C4-C5 18°; C8-C9-C10-C11 -10°; C9-C10-C11-C12 99°    2.07